Distorted molecules: computed forces (kcal/mol/Å, ±0.2) and positions (Å); atoms in the order of the SMILES, hydrogens last

O=C(CCc1ccccc1)C(F)(F)F

Energy above the relaxed shape: 70.2 kcal/mol

{"atoms": ["O", "C", "C", "C", "C", "C", "C", "C", "C", "C", "C", "F", "F", "F", "H", "H", "H", "H", "H", "H", "H", "H", "H"],
 "forces": [[-74.1, -5.8, -18.5], [102.0, 98.5, -20.5], [-24.8, -83.1, 50.4], [-102.6, 35.8, -73.1], [-32.2, -22.8, -87.1], [74.0, 16.9, 111.0], [132.4, -78.9, -56.2], [-210.6, 89.9, 150.1], [5.6, 8.9, -88.5], [47.4, 8.9, 113.5], [23.5, -56.2, -70.9], [15.8, 5.6, -2.9], [-35.1, 10.1, 14.8], [-36.5, -10.7, 72.6], [10.6, 4.3, -15.5], [10.8, 16.3, -0.8], [41.4, 13.6, 4.8], [37.1, -22.9, 24.8], [-17.9, 2.2, -7.9], [39.1, -3.1, 29.3], [41.4, -21.6, -77.4], [11.0, -13.6, 5.3], [-58.3, 7.6, -57.3]],
 "positions": [[1.829, -1.804, -0.578], [0.637, -1.91, -0.957], [-0.089, -0.685, -1.711], [0.495, 0.645, -1.366], [0.146, 1.138, -0.009], [1.092, 0.924, 0.851], [0.855, 1.419, 2.161], [-0.241, 1.928, 2.49], [-1.371, 1.986, 1.676], [-1.134, 1.612, 0.301], [-0.042, -3.183, -0.787], [-0.699, -3.573, -1.922], [0.894, -4.141, -0.561], [-0.972, -3.055, 0.059], [-0.111, -0.982, -2.745], [-1.152, -0.851, -1.417], [1.476, 0.609, -1.721], [-0.136, 1.335, -2.105], [2.092, 0.511, 0.662], [1.555, 1.245, 2.899], [-0.595, 2.266, 3.684], [-2.302, 2.513, 1.919], [-1.828, 1.704, -0.414]]}

C[Si](C)(C)C(=N)Cc1ccc(C(F)(F)F)cc1

Energy above the relaxed shape: 34.7 kcal/mol

{"atoms": ["C", "Si", "C", "C", "C", "N", "C", "C", "C", "C", "C", "C", "F", "F", "F", "C", "C", "H", "H", "H", "H", "H", "H", "H", "H", "H", "H", "H", "H", "H", "H", "H", "H"],
 "forces": [[-4.3, -2.9, -1.6], [36.5, 25.3, 12.4], [-5.4, -148.6, -38.7], [15.8, 3.3, 2.9], [-4.4, -2.0, -1.5], [0.3, 0.3, 0.7], [-0.6, 0.8, -1.3], [0.0, 0.1, 0.1], [0.4, 0.4, -0.1], [-0.4, 0.1, 0.8], [0.3, -0.6, -1.1], [-0.1, 0.6, 0.3], [-0.1, -0.1, 0.0], [0.1, -0.1, 0.0], [0.0, 0.0, -0.2], [-0.5, 0.2, 1.0], [0.3, 0.2, 0.0], [0.0, 0.1, -0.1], [-0.7, 0.3, 1.3], [0.3, 0.3, -0.4], [-31.8, 15.6, 35.2], [-17.7, 30.8, -31.5], [13.4, 75.3, 21.1], [-0.3, 4.0, 1.4], [-0.1, -1.4, -0.3], [-0.5, -0.8, 0.3], [-0.6, -0.5, -0.1], [-0.3, -0.2, -0.2], [0.1, 0.1, 0.1], [0.0, -0.1, 0.1], [0.2, 0.0, -0.2], [0.2, -0.3, -0.5], [-0.1, 0.0, 0.1]],
 "positions": [[-0.429, -1.048, -2.797], [-1.555, -0.771, -1.333], [-3.287, -0.928, -1.67], [-1.485, 1.016, -0.798], [-0.989, -1.908, 0.088], [-1.797, -2.588, 0.818], [0.485, -2.031, 0.42], [1.064, -0.706, 0.845], [2.082, -0.09, 0.124], [2.58, 1.151, 0.509], [2.056, 1.781, 1.629], [2.547, 3.134, 2.044], [1.687, 4.102, 1.692], [3.724, 3.439, 1.489], [2.697, 3.221, 3.372], [1.038, 1.176, 2.363], [0.548, -0.059, 1.97], [-0.757, -0.456, -3.653], [0.595, -0.751, -2.567], [-0.417, -2.096, -3.1], [-3.99, -1.058, -0.921], [-3.664, -0.651, -2.597], [-3.389, -2.297, -2.027], [-0.461, 1.336, -0.6], [-1.896, 1.658, -1.58], [-2.068, 1.177, 0.109], [-2.762, -2.447, 0.515], [0.583, -2.767, 1.219], [1.026, -2.399, -0.455], [2.495, -0.584, -0.746], [3.374, 1.62, -0.053], [0.638, 1.67, 3.238], [-0.246, -0.53, 2.534]]}

C1=C[C@H]2C(=C1)C=C[C@@H]2[C@H]1CO1

Energy above the relaxed shape: 14.5 kcal/mol

{"atoms": ["C", "C", "C", "C", "C", "C", "C", "C", "C", "C", "O", "H", "H", "H", "H", "H", "H", "H", "H", "H", "H"],
 "forces": [[-0.2, 0.0, 0.1], [-0.3, 0.1, 0.2], [-7.6, 3.9, 1.5], [-0.9, -0.5, -2.6], [-0.1, -0.1, 0.8], [1.3, 0.5, -0.5], [1.0, -2.1, 2.2], [-29.5, 3.2, -21.2], [149.2, 44.4, 182.0], [-1.1, -6.9, -42.3], [-18.6, -20.3, -11.9], [-0.1, 0.2, -0.3], [-0.1, -0.1, -0.2], [0.3, 0.4, 0.0], [0.1, 0.3, -0.1], [0.0, 0.1, 0.2], [0.2, 0.0, -0.3], [2.9, -1.8, -0.1], [-97.8, -19.0, -107.6], [1.6, -6.9, -3.3], [-0.4, 4.7, 3.3]],
 "positions": [[1.766, -1.163, 1.763], [0.506, -0.676, 1.695], [0.351, 0.054, 0.397], [1.645, -0.233, -0.309], [2.479, -0.915, 0.506], [1.444, 0.001, -1.728], [0.12, 0.034, -1.968], [-0.695, -0.214, -0.707], [-2.029, 0.602, -0.733], [-2.451, 1.179, 0.614], [-1.771, 2.009, -0.335], [2.194, -1.673, 2.614], [-0.216, -0.683, 2.498], [0.305, 1.131, 0.606], [3.456, -1.302, 0.264], [2.221, 0.081, -2.473], [-0.338, 0.183, -2.936], [-0.996, -1.266, -0.683], [-2.66, 0.445, -1.433], [-1.905, 1.0, 1.532], [-3.508, 1.383, 0.722]]}